**Geometry (computed, gas phase, Å, at the energy minimum)**

F[C@@]12CCCC[C@@H]1CCNC2, C9H16FN

Rotational constants (GHz): 1.685, 1.025, 0.850

27
F[C@@]12CCCC[C@@H]1CCNC2 C9H16FN
H -0.1283 -0.0778 -3.0318
C 0.5396 -1.5756 -1.8369
C 0.2604 -0.9119 1.2665
H -1.5628 1.8597 1.0110
H 1.4510 -1.7683 -1.2659
H -0.7788 0.1708 2.8043
H -0.6976 -2.7249 -0.4842
H 1.4682 1.5935 1.3144
H 0.3713 2.3321 2.4602
H -1.7483 -0.6639 0.5909
H -0.3651 2.7776 0.1074
N 0.6615 -0.2416 -2.4187
H 1.2736 -0.9657 0.8597
C 0.2064 0.1791 2.3291
H 1.5673 0.6809 -0.7955
H 0.5161 -2.3037 -2.6471
C -0.6906 -1.7348 -0.9467
C 0.6550 0.7835 -1.3868
H 0.9400 -0.0189 3.1115
F -1.6740 0.9649 -1.2951
H 0.0526 -1.8883 1.7085
H -1.5839 -1.6617 -1.5697
C -0.7493 -0.6619 0.1432
H 0.6790 1.7660 -1.8594
C -0.5558 1.8166 0.5891
C 0.4491 1.5483 1.7062
C -0.5566 0.7260 -0.4643

F[C@@]12CCCC[C@H]1CCNC2, C9H16FN

Rotational constants (GHz): 1.994, 0.952, 0.772

27
F[C@@]12CCCC[C@H]1CCNC2 C9H16FN
C 0.3458 -1.2282 2.3596
C 0.3356 1.6467 -0.8313
H 1.2325 2.2617 -0.9272
H 1.9602 -0.1552 3.0092
C 0.6701 0.4220 0.0012
H -0.4109 2.2349 -0.2908
C 1.2205 0.7884 1.3681
H -1.0764 -2.3204 1.1612
H 2.1318 1.3720 1.2353
H -0.3027 -1.4984 -1.7540
C -0.2058 1.2552 -2.2028
H -1.9406 -1.5432 -1.1179
C -0.5338 -0.5093 0.1325
C -1.4079 0.3245 -2.0749
F 1.6775 -0.2751 -0.6851
H 0.4695 1.4297 1.8577
C -1.0630 -0.9051 -1.2406
H -2.2322 0.8630 -1.5966
H 0.5723 -2.3090 0.5253
C -0.1888 -1.7012 1.0173
H 0.5831 0.7522 -2.7645
H -1.3087 0.0787 0.6417
H 0.6287 -2.0770 2.9810
H -0.4764 2.1522 -2.7608
H -0.4500 -0.6762 2.8870
N 1.5269 -0.4074 2.1329
H -1.7575 0.0246 -3.0635

F[C@@]12CCCC[C@@H]1CNCC2, C9H16FN

Rotational constants (GHz): 1.679, 1.026, 0.848

27
F[C@@]12CCCC[C@@H]1CNCC2 C9H16FN
C -1.6686 0.9814 -0.8121
H -3.0499 1.6662 0.6849
C 0.6886 0.8377 0.0267
H 2.6938 0.4754 0.7174
H -2.3941 0.0590 1.0000
H -0.0456 -0.0961 1.8397
C -0.4895 -1.2630 -0.7777
H 1.2562 -1.8431 -1.8822
H 1.4818 -1.6541 1.1539
H -2.4150 0.4888 -1.4374
H 0.8519 1.8675 -0.3005
H -0.9502 -1.4805 0.1885
C -0.3463 0.2436 -0.9266
N -1.1087 1.7047 1.4329
C 1.8391 -1.4316 0.1449
H 0.7064 -3.0527 -0.7333
F 0.1290 0.4655 -2.2361
H 0.8448 1.4069 2.0874
H 2.4694 0.2582 -1.0092
H 2.8053 -1.9266 0.0401
H -1.1795 -1.6117 -1.5482
C -2.1433 1.0650 0.6313
C 0.8517 -1.9814 -0.8777
H -1.4385 1.8381 2.3786
H -1.5175 1.9927 -1.1908
C 0.1168 0.9158 1.4411
C 2.0118 0.0741 -0.0354

F[C@@]12CCCN[C@H]1CC[C@@H]2C#C/C=N\[C@]12CCCCS[C@@H]1C2, C18H25FN2S

Rotational constants (GHz): 0.568, 0.124, 0.115

47
F[C@@]12CCCN[C@H]1CC[C@@H]2C#C/C=N\[C@]12CCCCS[C@@H]1C2 C18H25FN2S
H -1.6056 -4.3311 2.2687
C -1.7325 -4.0299 1.2305
H -1.7425 -1.9486 1.7651
C -1.8882 -2.2257 -0.3105
H -0.6543 1.9260 -0.8461
H 2.6188 -0.1338 2.1606
H 3.8780 3.2901 0.9693
H -2.4129 -4.7296 0.7491
C 3.6762 3.6730 -1.1525
H 0.9435 3.6545 -1.2786
H 4.2681 1.6456 -0.7780
H -0.1257 -2.8020 -1.3910
C 2.0602 0.2021 1.2923
H 4.1113 2.0387 -2.4745
C 1.1822 -0.7613 0.6915
C 0.4638 -1.6100 0.2121
C 3.4712 4.0661 0.3238
H -2.0702 -0.5937 -1.6881
C -3.7968 -0.6574 -0.3570
C -2.3019 -0.8156 -0.6453
C 2.2609 1.4811 -1.5382
H 0.4617 -3.9516 1.1563
C 1.0251 3.2494 -0.2790
C 3.6378 2.1694 -1.4995
C -0.3843 -3.9592 0.4736
C -0.4090 -2.6340 -0.3517
H -3.6227 -0.4185 1.7726
H 2.9969 4.2382 -1.7941
N -3.7328 -2.4869 1.2633
C 1.5253 1.8332 -0.2723
H 2.3899 0.4023 -1.6504
H -4.0087 -2.8012 2.1839
N 2.2461 1.4075 0.9110
H -5.2025 -1.0126 1.2389
H -0.2656 -4.8107 -0.1917
C -2.3034 -2.6269 1.0970
H 4.6810 4.0140 -1.4132
H 3.9960 4.9994 0.5249
H -4.3688 -1.2681 -1.0551
C -4.1305 -1.0933 1.0645
H -1.7229 -0.1327 -0.0213
F -2.5227 -3.0861 -1.2153
H -4.0932 0.3822 -0.4978
S 1.7478 4.3853 0.8585
C 0.0632 2.1079 -0.0584
H 1.6825 1.8358 -2.3936
H -0.2896 1.9188 0.9458